## Calculated vibrations (gas phase, harmonic)

### N[C@@H](Cc1ccc(F)cc1)[C@@H]1CO1, C10H12FNO

Vibrational wavenumbers, cm⁻¹: 38, 48, 61, 90, 167, 193, 267, 304, 326, 349, 367, 423, 428, 490, 504, 518, 564, 646, 727, 766, 831, 832, 845, 864, 870, 877, 919, 958, 960, 978, 1011, 1035, 1081, 1099, 1117, 1153, 1164, 1177, 1179, 1213, 1233, 1264, 1270, 1287, 1302, 1320, 1340, 1362, 1394, 1449, 1473, 1485, 1536, 1552, 1643, 1654, 1660, 2970, 3041, 3094, 3111, 3135, 3175, 3186, 3206, 3215, 3216, 3495, 3580
Zero-point energy: 5.585 eV
Entropy at 298.15 K (vibrations below 60 cm^-1 counted as 60): 455.0 J/(mol K)
Rotational constants (GHz): 2.454, 0.327, 0.313

### N[C@@H](Cc1ccc(F)cc1)[C@H]1CO1, C10H12FNO

Vibrational wavenumbers, cm⁻¹: 42, 50, 58, 110, 175, 210, 278, 292, 311, 356, 380, 423, 428, 487, 507, 548, 612, 646, 727, 762, 817, 832, 844, 865, 874, 876, 915, 959, 970, 978, 994, 1035, 1061, 1102, 1114, 1158, 1164, 1177, 1188, 1197, 1234, 1258, 1266, 1284, 1319, 1322, 1339, 1387, 1416, 1449, 1456, 1484, 1526, 1552, 1641, 1644, 1660, 2954, 3040, 3095, 3122, 3128, 3176, 3188, 3215, 3216, 3227, 3502, 3589
Zero-point energy: 5.592 eV
Entropy at 298.15 K (vibrations below 60 cm^-1 counted as 60): 451.5 J/(mol K)
Rotational constants (GHz): 2.697, 0.323, 0.313

### N[C@@H](Cc1ccc([N+](=O)[O-])cc1)c1ccco1, C12H12N2O3

Vibrational wavenumbers, cm⁻¹: 29, 40, 51, 67, 72, 122, 157, 210, 226, 298, 303, 307, 367, 393, 422, 446, 484, 529, 571, 608, 626, 641, 650, 705, 738, 750, 770, 813, 827, 856, 869, 878, 880, 890, 898, 915, 940, 988, 998, 1005, 1029, 1036, 1100, 1119, 1131, 1136, 1161, 1172, 1199, 1214, 1233, 1248, 1256, 1327, 1338, 1351, 1376, 1386, 1394, 1426, 1449, 1489, 1534, 1550, 1583, 1635, 1649, 1654, 1662, 3046, 3066, 3119, 3186, 3192, 3234, 3234, 3259, 3270, 3291, 3495, 3584
Zero-point energy: 6.208 eV
Entropy at 298.15 K (vibrations below 60 cm^-1 counted as 60): 509.2 J/(mol K)
Rotational constants (GHz): 0.879, 0.277, 0.238

### N[C@@H](Cc1ccc([N+](=O)[O-])cc1)c1cccs1, C12H12N2O2S

Vibrational wavenumbers, cm⁻¹: 21, 35, 42, 59, 68, 103, 162, 178, 230, 253, 292, 314, 360, 377, 407, 418, 469, 512, 529, 547, 599, 613, 642, 658, 670, 710, 715, 761, 766, 822, 842, 851, 865, 866, 870, 884, 917, 937, 983, 996, 1018, 1036, 1061, 1082, 1101, 1115, 1134, 1144, 1198, 1212, 1236, 1244, 1274, 1317, 1333, 1347, 1365, 1374, 1386, 1418, 1448, 1484, 1494, 1535, 1583, 1584, 1650, 1653, 1656, 2974, 3039, 3100, 3180, 3185, 3206, 3224, 3234, 3234, 3252, 3500, 3591
Zero-point energy: 6.109 eV
Entropy at 298.15 K (vibrations below 60 cm^-1 counted as 60): 521.2 J/(mol K)
Rotational constants (GHz): 0.827, 0.241, 0.205

### N[C@@H](Cc1ccc([N+](=O)[O-])cc1)c1ccncc1, C13H13N3O2

Vibrational wavenumbers, cm⁻¹: 22, 32, 40, 58, 71, 98, 156, 218, 228, 246, 277, 301, 358, 371, 385, 398, 418, 465, 514, 529, 578, 588, 641, 664, 676, 709, 759, 761, 782, 822, 834, 852, 866, 871, 889, 897, 958, 983, 985, 996, 1007, 1008, 1020, 1036, 1088, 1093, 1112, 1119, 1134, 1162, 1198, 1220, 1236, 1237, 1244, 1274, 1315, 1333, 1347, 1360, 1375, 1386, 1416, 1446, 1449, 1492, 1530, 1536, 1584, 1611, 1646, 1650, 1654, 1658, 2977, 3038, 3099, 3170, 3173, 3179, 3187, 3188, 3206, 3234, 3234, 3501, 3589
Zero-point energy: 6.698 eV
Entropy at 298.15 K (vibrations below 60 cm^-1 counted as 60): 523.9 J/(mol K)
Rotational constants (GHz): 0.743, 0.252, 0.209

### N[C@@H](Cc1ccccc1)B(O)O, C8H12BNO2

Vibrational wavenumbers, cm⁻¹: 39, 56, 92, 108, 169, 230, 277, 308, 368, 395, 415, 432, 463, 509, 551, 605, 629, 669, 715, 742, 767, 771, 837, 865, 892, 926, 937, 992, 1007, 1016, 1022, 1033, 1052, 1077, 1090, 1107, 1138, 1172, 1201, 1203, 1234, 1253, 1334, 1347, 1365, 1377, 1434, 1452, 1488, 1490, 1533, 1630, 1653, 1663, 3010, 3034, 3088, 3166, 3180, 3189, 3197, 3207, 3480, 3567, 3723, 3851
Zero-point energy: 5.444 eV
Entropy at 298.15 K (vibrations below 60 cm^-1 counted as 60): 439.0 J/(mol K)
Rotational constants (GHz): 1.554, 0.627, 0.551